**Conformers, calculated (gas phase, atoms numbered as in the SMILES, hydrogens last, ±0.4 kJ/mol)**

**OCCc1n[nH]c(/C=N\O)n1**

{"conformer": "1", "shape": "H12-O1-C2-C3 54°; O1-C2-C3-C4 -68°; C2-C3-C4-N5 -138°; N6-C7-C8-N9 0°; C8-N9-O10-H19 -179°; hydrogen bond O1-H···N11 2.08 Å; hydrogen bond N6-H···O10 2.12 Å", "relative_energy_kj_per_mol": 0.0}
{"conformer": "2", "shape": "H12-O1-C2-C3 -64°; O1-C2-C3-C4 65°; C2-C3-C4-N5 -16°; N6-C7-C8-N9 0°; C8-N9-O10-H19 -180°; hydrogen bond O1-H···N5 2.13 Å; hydrogen bond N6-H···O10 2.12 Å", "relative_energy_kj_per_mol": 2.3}

19
OCCc1n[nH]c(/C=N\O)n1 conformer 1, 0.0 kJ/mol
O -0.930 -1.293 -2.699
C -2.026 -1.060 -1.839
C -1.967 0.314 -1.181
C -0.842 0.419 -0.210
N -0.957 1.014 0.970
N 0.273 0.870 1.496
C 1.075 0.204 0.649
C 2.468 -0.152 0.852
N 3.215 0.084 1.864
O 2.528 0.777 2.867
N 0.395 -0.097 -0.450
H -0.133 -1.133 -2.181
H -2.921 -1.126 -2.455
H -2.090 -1.834 -1.067
H -1.848 1.067 -1.961
H -2.896 0.523 -0.650
H 0.510 1.222 2.407
H 2.946 -0.687 0.045
H 3.201 0.888 3.542

19
OCCc1n[nH]c(/C=N\O)n1 conformer 2, 2.3 kJ/mol
O 0.579 0.881 3.193
C -0.307 1.736 2.500
C 0.110 1.973 1.057
C 0.061 0.738 0.223
N -0.014 -0.480 0.752
N -0.023 -1.278 -0.329
C 0.045 -0.539 -1.450
C 0.056 -1.021 -2.820
N 0.010 -2.226 -3.246
O -0.063 -3.148 -2.194
N 0.100 0.748 -1.133
H 0.534 0.027 2.751
H -0.298 2.683 3.036
H -1.328 1.343 2.528
H 1.126 2.373 1.036
H -0.539 2.719 0.598
H -0.077 -2.279 -0.259
H 0.113 -0.264 -3.587
H -0.086 -3.989 -2.657

**N#Cc1ccc([C@H]2CC[C@H](OC(F)(F)F)C2)cc1**

{"conformer": "1", "shape": "C5-C6-C7-C8 -62°; C9-C10-O11-C12 97°; C10-O11-C12-F13 -56°", "relative_energy_kj_per_mol": 0.0}
{"conformer": "2", "shape": "C5-C6-C7-C8 -52°; C9-C10-O11-C12 151°; C10-O11-C12-F13 -63°", "relative_energy_kj_per_mol": 0.3}
{"conformer": "3", "shape": "C5-C6-C7-C8 -53°; C9-C10-O11-C12 -179°; C10-O11-C12-F13 -162°", "relative_energy_kj_per_mol": 1.9}
{"conformer": "4", "shape": "C5-C6-C7-C8 39°; C9-C10-O11-C12 146°; C10-O11-C12-F13 56°", "relative_energy_kj_per_mol": 3.3}

**OB(O)ON[C@H]1CCO[C@H]2CCC[C@H]12**

{"conformer": "1", "shape": "H15-O1-B2-O3 -180°; O1-B2-O3-H16 -179°; O1-B2-O4-N5 1°; B2-O4-N5-C6 123°; O4-N5-C6-C7 163°; N5 on C6 equatorial; C11 on C10 equatorial; C13 on C14 equatorial", "relative_energy_kj_per_mol": 0.0}
{"conformer": "2", "shape": "H15-O1-B2-O3 -179°; O1-B2-O3-H16 -180°; O1-B2-O4-N5 0°; B2-O4-N5-C6 122°; O4-N5-C6-C7 -72°; N5 on C6 equatorial; C11 on C10 equatorial; C13 on C14 equatorial", "relative_energy_kj_per_mol": 2.9}
{"conformer": "3", "shape": "H15-O1-B2-O3 179°; O1-B2-O3-H16 -2°; O1-B2-O4-N5 175°; B2-O4-N5-C6 96°; O4-N5-C6-C7 57°; N5 on C6 equatorial; C11 on C10 equatorial; C13 on C14 equatorial", "relative_energy_kj_per_mol": 15.4}
{"conformer": "4", "shape": "H15-O1-B2-O3 1°; O1-B2-O3-H16 -178°; O1-B2-O4-N5 5°; B2-O4-N5-C6 -120°; O4-N5-C6-C7 59°; N5 on C6 equatorial; C11 on C10 equatorial; C13 on C14 equatorial; hydrogen bond N5-H···O1 2.12 Å", "relative_energy_kj_per_mol": 15.9}
{"conformer": "5", "shape": "H15-O1-B2-O3 -3°; O1-B2-O3-H16 -2°; O1-B2-O4-N5 -7°; B2-O4-N5-C6 98°; O4-N5-C6-C7 56°; N5 on C6 equatorial; C11 on C10 equatorial; C13 on C14 equatorial", "relative_energy_kj_per_mol": 32.9}